**Effects of one substituent (calculated, isolated molecules, 298.15 K, ±2 kJ/mol)**

Bond dissociation enthalpy

substituent: molecule, product, bond dissociation enthalpy (kJ/mol)
- methyl: CCNc1cccc(O)c1, C[CH]Nc1cccc(O)c1 + [H], 380
- dimethylamino: CN(C)CNc1cccc(O)c1, CN(C)[CH]Nc1cccc(O)c1 + [H], 382
- carboxy: O=C(O)CNc1cccc(O)c1, O=C(O)[CH]Nc1cccc(O)c1 + [H], 329
- methoxy: COCNc1cccc(O)c1, CO[CH]Nc1cccc(O)c1 + [H], 391
- mercapto: Oc1cccc(NCS)c1, Oc1cccc(N[CH]S)c1 + [H], 373
- methylthio: CSCNc1cccc(O)c1, CS[CH]Nc1cccc(O)c1 + [H], 367
- cyano: N#CCNc1cccc(O)c1, N#C[CH]Nc1cccc(O)c1 + [H], 341
- nitro: O=[N+]([O-])CNc1cccc(O)c1, O=[N+]([O-])[CH]Nc1cccc(O)c1 + [H], 347
- formyl: O=CCNc1cccc(O)c1, O=C[CH]Nc1cccc(O)c1 + [H], 311
- isopropyl: CC(C)CNc1cccc(O)c1, CC(C)[CH]Nc1cccc(O)c1 + [H], 383
- acetamido: CC(=O)NCNc1cccc(O)c1, CC(=O)N[CH]Nc1cccc(O)c1 + [H], 389
- methylsulfonyl: CS(=O)(=O)CNc1cccc(O)c1, CS(=O)(=O)[CH]Nc1cccc(O)c1 + [H], 367
- H: CNc1cccc(O)c1, [CH2]Nc1cccc(O)c1 + [H], 382
- aminomethyl: NCCNc1cccc(O)c1, NC[CH]Nc1cccc(O)c1 + [H], 378
- ethynyl: C#CCNc1cccc(O)c1, C#C[CH]Nc1cccc(O)c1 + [H], 335
- carbamoyl: NC(=O)CNc1cccc(O)c1, NC(=O)[CH]Nc1cccc(O)c1 + [H], 361
- ethyl: CCCNc1cccc(O)c1, CC[CH]Nc1cccc(O)c1 + [H], 383
- hydroxy: OCNc1cccc(O)c1, O[CH]Nc1cccc(O)c1 + [H], 394
- vinyl: C=CCNc1cccc(O)c1, C=C[CH]Nc1cccc(O)c1 + [H], 322
- bromo: Oc1cccc(NCBr)c1, Oc1cccc(N[CH]Br)c1 + [H], 401
- cyclopropyl: Oc1cccc(NCC2CC2)c1, Oc1cccc(N[CH]C2CC2)c1 + [H], 378
- hydroxymethyl: OCCNc1cccc(O)c1, OC[CH]Nc1cccc(O)c1 + [H], 376
- acetoxy: CC(=O)OCNc1cccc(O)c1, CC(=O)O[CH]Nc1cccc(O)c1 + [H], 408
- chloro: Oc1cccc(NCCl)c1, Oc1cccc(N[CH]Cl)c1 + [H], 397
- trifluoromethyl: Oc1cccc(NCC(F)(F)F)c1, Oc1cccc(N[CH]C(F)(F)F)c1 + [H], 377
- benzyl: Oc1cccc(NCCc2ccccc2)c1, Oc1cccc(N[CH]Cc2ccccc2)c1 + [H], 384
- amino: NCNc1cccc(O)c1, N[CH]Nc1cccc(O)c1 + [H], 380
- phenyl: Oc1cccc(NCc2ccccc2)c1, Oc1cccc(N[CH]c2ccccc2)c1 + [H], 335
- tert-butyl: CC(C)(C)CNc1cccc(O)c1, CC(C)(C)[CH]Nc1cccc(O)c1 + [H], 382
- methoxycarbonyl: COC(=O)CNc1cccc(O)c1, COC(=O)[CH]Nc1cccc(O)c1 + [H], 333
- fluoro: Oc1cccc(NCF)c1, Oc1cccc(N[CH]F)c1 + [H], 412

Proton affinity

substituent: molecule, product, proton affinity (kJ/mol)
- formyl: CC(C)C1CN(C=O)CCO1, CC(C)C1CN(C=O)CC[OH+]1, 811
- ethynyl: C#CN1CCOC(C(C)C)C1, C#CN1CC[OH+]C(C(C)C)C1, 824
- fluoro: CC(C)C1CN(F)CCO1, CC(C)C1CN(F)CC[OH+]1, 806
- benzyl: CC(C)C1CN(Cc2ccccc2)CCO1, CC(C)C1CN(Cc2ccccc2)CC[OH+]1, 851
- vinyl: C=CN1CCOC(C(C)C)C1, C=CN1CC[OH+]C(C(C)C)C1, 832
- hydroxy: CC(C)C1CN(O)CCO1, CC(C)C1CN(O)CC[OH+]1, 828
- acetyl: CC(=O)N1CCOC(C(C)C)C1, CC(=O)N1CC[OH+]C(C(C)C)C1, 823
- tert-butyl: CC(C)C1CN(C(C)(C)C)CCO1, CC(C)C1CN(C(C)(C)C)CC[OH+]1, 855
- cyclopropyl: CC(C)C1CN(C2CC2)CCO1, CC(C)C1CN(C2CC2)CC[OH+]1, 846
- nitro: CC(C)C1CN([N+](=O)[O-])CCO1, CC(C)C1CN([N+](=O)[O-])CC[OH+]1, 793
- mercapto: CC(C)C1CN(S)CCO1, CC(C)C1CN(S)CC[OH+]1, 819
- chloro: CC(C)C1CN(Cl)CCO1, CC(C)C1CN(Cl)CC[OH+]1, 815
- methoxy: CON1CCOC(C(C)C)C1, CON1CC[OH+]C(C(C)C)C1, 843
- cyano: CC(C)C1CN(C#N)CCO1, CC(C)C1CN(C#N)CC[OH+]1, 790
- ethyl: CCN1CCOC(C(C)C)C1, CCN1CC[OH+]C(C(C)C)C1, 845
- trifluoromethyl: CC(C)C1CN(C(F)(F)F)CCO1, CC(C)C1CN(C(F)(F)F)CC[OH+]1, 807
- methyl: CC(C)C1CN(C)CCO1, CC(C)C1CN(C)CC[OH+]1, 844
- methylthio: CSN1CCOC(C(C)C)C1, CSN1CC[OH+]C(C(C)C)C1, 834
- bromo: CC(C)C1CN(Br)CCO1, CC(C)C1CN(Br)CC[OH+]1, 819
- methoxycarbonyl: COC(=O)N1CCOC(C(C)C)C1, COC(=O)N1CC[OH+]C(C(C)C)C1, 825
- carboxy: CC(C)C1CN(C(=O)O)CCO1, CC(C)C1CN(C(=O)O)CC[OH+]1, 814
- hydroxymethyl: CC(C)C1CN(CO)CCO1, CC(C)C1CN(CO)CC[OH+]1, 876
- H: CC(C)C1CNCCO1, CC(C)C1CNCC[OH+]1, 846
- carbamoyl: CC(C)C1CN(C(N)=O)CCO1, CC(C)C1CN(C(N)=O)CC[OH+]1, 834
- isopropyl: CC(C)C1CN(C(C)C)CCO1, CC(C)C1CN(C(C)C)CC[OH+]1, 850

- bromo: CSCOC(=O)NCBr, CSC[OH+]C(=O)NCBr, 760
- chloro: CSCOC(=O)NCCl, CSC[OH+]C(=O)NCCl, 762
- vinyl: C=CCNC(=O)OCSC, C=CCNC(=O)[OH+]CSC, 776
- hydroxymethyl: CSCOC(=O)NCCO, CSC[OH+]C(=O)NCCO, 838
- fluoro: CSCOC(=O)NCF, CSC[OH+]C(=O)NCF, 745
- methylthio: CSCNC(=O)OCSC, CSCNC(=O)[OH+]CSC, 796
- cyclopropyl: CSCOC(=O)NCC1CC1, CSC[OH+]C(=O)NCC1CC1, 785
- mercapto: CSCOC(=O)NCS, CSC[OH+]C(=O)NCS, 761
- acetyl: CSCOC(=O)NCC(C)=O, CSC[OH+]C(=O)NCC(C)=O, 784
- benzyl: CSCOC(=O)NCCc1ccccc1, CSC[OH+]C(=O)NCCc1ccccc1, 816
- isopropyl: CSCOC(=O)NCC(C)C, CSC[OH+]C(=O)NCC(C)C, 781
- formyl: CSCOC(=O)NCC=O, CSC[OH+]C(=O)NCC=O, 800
- hydroxy: CSCOC(=O)NCO, CSC[OH+]C(=O)NCO, 784
- tert-butyl: CSCOC(=O)NCC(C)(C)C, CSC[OH+]C(=O)NCC(C)(C)C, 783
- ethyl: CCCNC(=O)OCSC, CCCNC(=O)[OH+]CSC, 780
- H: CNC(=O)OCSC, CNC(=O)[OH+]CSC, 776
- phenyl: CSCOC(=O)NCc1ccccc1, CSC[OH+]C(=O)NCc1ccccc1, 805
- acetoxy: CSCOC(=O)NCOC(C)=O, CSC[OH+]C(=O)NCOC(C)=O, 769
- methyl: CCNC(=O)OCSC, CCNC(=O)[OH+]CSC, 778
- ethynyl: C#CCNC(=O)OCSC, C#CCNC(=O)[OH+]CSC, 765